Bond dissociation enthalpy by substituent, calculated (isolated molecules, 298.15 K, machine-learned potential, ±2 kJ/mol)

| substituent | molecule | product | bond dissociation enthalpy (kJ/mol) |
| --- | --- | --- | --- |
| methoxycarbonyl | C=CC(OC(C)=N)C(=O)OC | [CH]=C + COC(=O)[CH]OC(C)=N | 388 |
| chloromethyl | C=CC(CCl)OC(C)=N | [CH]=C + CC(=N)O[CH]CCl | 405 |
| chloro | C=CC(Cl)OC(C)=N | [CH]=C + CC(=N)O[CH]Cl | 418 |
| 4-methylphenyl | C=CC(OC(C)=N)c1ccc(C)cc1 | [CH]=C + CC(=N)O[CH]c1ccc(C)cc1 | 363 |
| methyl | C=CC(C)OC(C)=N | [CH]=C + C[CH]OC(C)=N | 412 |
| acetamido | C=CC(NC(C)=O)OC(C)=N | [CH]=C + CC(=N)O[CH]NC(C)=O | 411 |
| amino | C=CC(N)OC(C)=N | [CH]=C + CC(=N)O[CH]N | 416 |
| phenoxy | C=CC(OC(C)=N)Oc1ccccc1 | [CH]=C + CC(=N)O[CH]Oc1ccccc1 | 422 |
| 2-thienyl | C=CC(OC(C)=N)c1cccs1 | [CH]=C + CC(=N)O[CH]c1cccs1 | 359 |
| propynyl | C=CC(C#CC)OC(C)=N | [CH]=C + CC#C[CH]OC(C)=N | 366 |
| dimethylamino | C=CC(OC(C)=N)N(C)C | [CH]=C + CC(=N)O[CH]N(C)C | 404 |
| cyanomethyl | C=CC(CC#N)OC(C)=N | [CH]=C + CC(=N)O[CH]CC#N | 420 |

| substituent | molecule | product | bond dissociation enthalpy (kJ/mol) |
| --- | --- | --- | --- |
| isopropyl | CC(=O)NCC(C)CC(C)C | C[CH]CNC(C)=O + [CH2]C(C)C | 370 |
| acetoxy | CC(=O)NCC(C)COC(C)=O | C[CH]CNC(C)=O + [CH2]OC(C)=O | 376 |
| phenyl | CC(=O)NCC(C)Cc1ccccc1 | C[CH]CNC(C)=O + [CH2]c1ccccc1 | 328 |
| carboxy | CC(=O)NCC(C)CC(=O)O | C[CH]CNC(C)=O + [CH2]C(=O)O | 363 |
| acetamido | CC(=O)NCC(C)CNC(C)=O | [CH2]NC(C)=O + C[CH]CNC(C)=O | 368 |
| formyl | CC(=O)NCC(C)CC=O | C[CH]CNC(C)=O + [CH2]C=O | 349 |
| H | CC(=O)NCC(C)C | C[CH]CNC(C)=O + [CH3] | 373 |
| hydroxy | CC(=O)NCC(C)CO | C[CH]CNC(C)=O + [CH2]O | 379 |
| aminomethyl | CC(=O)NCC(C)CCN | C[CH]CNC(C)=O + [CH2]CN | 378 |
| benzyl | CC(=O)NCC(C)CCc1ccccc1 | C[CH]CNC(C)=O + [CH2]Cc1ccccc1 | 379 |
| amino | CC(=O)NCC(C)CN | C[CH]CNC(C)=O + [CH2]N | 350 |
| chloro | CC(=O)NCC(C)CCl | C[CH]CNC(C)=O + [CH2]Cl | 374 |

| substituent | molecule | product | bond dissociation enthalpy (kJ/mol) |
| --- | --- | --- | --- |
| hydroxy | CC(=O)NC(N)C(=O)OCO | CC(=O)N[CH]C(=O)OCO + [NH2] | 300 |
| fluoro | CC(=O)NC(N)C(=O)OCF | CC(=O)N[CH]C(=O)OCF + [NH2] | 299 |
| acetyl | CC(=O)COC(=O)C(N)NC(C)=O | CC(=O)COC(=O)[CH]NC(C)=O + [NH2] | 299 |
| methoxycarbonyl | COC(=O)COC(=O)C(N)NC(C)=O | COC(=O)COC(=O)[CH]NC(C)=O + [NH2] | 300 |
| isopropyl | CC(=O)NC(N)C(=O)OCC(C)C | CC(=O)N[CH]C(=O)OCC(C)C + [NH2] | 306 |
| methyl | CCOC(=O)C(N)NC(C)=O | CCOC(=O)[CH]NC(C)=O + [NH2] | 297 |
| carbamoyl | CC(=O)NC(N)C(=O)OCC(N)=O | CC(=O)N[CH]C(=O)OCC(N)=O + [NH2] | 321 |
| amino | CC(=O)NC(N)C(=O)OCN | CC(=O)N[CH]C(=O)OCN + [NH2] | 305 |
| dimethylamino | CC(=O)NC(N)C(=O)OCN(C)C | CC(=O)N[CH]C(=O)OCN(C)C + [NH2] | 299 |
| acetoxy | CC(=O)NC(N)C(=O)OCOC(C)=O | CC(=O)N[CH]C(=O)OCOC(C)=O + [NH2] | 309 |
| methylthio | CSCOC(=O)C(N)NC(C)=O | CSCOC(=O)[CH]NC(C)=O + [NH2] | 304 |
| ethyl | CCCOC(=O)C(N)NC(C)=O | CCCOC(=O)[CH]NC(C)=O + [NH2] | 304 |